**Bonds broken and formed (calculated, isolated molecules, 298.15 K, bond dissociation enthalpies in kJ/mol, machine-learned potential, ±1.9 kJ/mol)**

NC(=S)NCF + hydrogen peroxide, OO → ONC(=S)NCF + water, O
Broken: N-H in NC(=S)NCF 407.2, O-O in hydrogen peroxide, OO 209.5
Formed: N-O in ONC(=S)NCF 234.1, H-O in water, O 496.4
ΔH = 616.7 - 730.5 = -113.8 kJ/mol